Bond strengths, computed (gas phase, 298.15 K, some bonds left out, ±0.5 kcal/mol):

COc1nccs1

bond: radicals formed; bond dissociation enthalpy (kcal/mol)
C-H: COc1nc[c]s1 + [H] (hydrogen atom); 118.7
C-H: COc1n[c]cs1 + [H] (hydrogen atom); 114.4
C-O: C[O] (methoxy radical) + [c]1nccs1; 104.1
C-H: [CH2]Oc1nccs1 + [H] (hydrogen atom); 99.4
C-O: [CH3] (methyl radical) + [O]c1nccs1; 58.3

CS(=O)(=O)c1cscn1

C-H: CS(=O)(=O)c1[c]scn1 + [H] (hydrogen atom); 121.0
C-H: CS(=O)(=O)c1cs[c]n1 + [H] (hydrogen atom); 110.6
C-H: [CH2]S(=O)(=O)c1cscn1 + [H] (hydrogen atom); 102.8
C-S: C[S](=O)=O + [c]1cscn1; 80.6